Computed positions (Å) and forces (kcal/mol/Å, ±0.2), distorted molecules. Atoms in the order of the SMILES, hydrogens last

C=C[C@H](N/C=C\Cl)Oc1ccccc1

Energy above the relaxed shape: 8.9 kcal/mol

Positions:
C1 -0.639 -1.649 3.562
C2 -1.272 -1.138 2.509
C3 -0.618 -0.822 1.198
N4 0.797 -0.716 1.313
C5 1.611 -0.859 0.208
C6 2.855 -0.390 0.097
Cl7 3.565 0.558 1.358
O8 -1.253 0.391 0.752
C9 -0.960 0.739 -0.548
C10 -0.178 1.862 -0.783
C11 0.047 2.151 -2.071
C12 -0.379 1.491 -3.159
C13 -1.165 0.370 -2.915
C14 -1.464 -0.007 -1.610
H15 -1.172 -1.860 4.476
H16 0.417 -1.872 3.528
H17 -2.333 -0.922 2.546
H18 -0.828 -1.605 0.464
H19 1.121 -0.055 2.004
H20 1.198 -1.434 -0.610
H21 3.479 -0.562 -0.761
H22 0.202 2.421 0.061
H23 0.716 3.112 -2.273
H24 -0.154 1.785 -4.173
H25 -1.558 -0.206 -3.740
H26 -2.093 -0.864 -1.412

Forces:
C1 -0.2 0.2 -0.4
C2 -0.5 0.0 0.5
C3 -0.5 0.0 0.5
N4 0.2 -0.1 -0.5
C5 -1.2 -0.5 -0.3
C6 0.9 0.4 0.0
Cl7 0.0 0.1 -0.2
O8 -0.3 -1.2 0.4
C9 -2.6 -3.7 8.4
C10 -22.2 -30.4 42.9
C11 87.8 126.5 -28.2
C12 -27.3 -40.2 -25.6
C13 -4.9 -7.3 -6.6
C14 0.0 -0.4 -0.3
H15 -0.1 0.0 0.0
H16 0.3 -0.1 0.0
H17 0.5 -0.1 0.0
H18 0.0 -0.2 -0.2
H19 0.1 0.1 0.4
H20 0.1 0.1 0.4
H21 -0.1 0.0 0.1
H22 1.3 1.8 -4.4
H23 -32.6 -46.9 9.9
H24 2.1 3.0 3.0
H25 -0.9 -1.2 0.2
H26 0.1 0.2 -0.1

C=C(C)[C@](O)(C#N)CC(N)=O

Energy above the relaxed shape: 50.6 kcal/mol

Positions:
C1 0.157 -0.574 -2.513
C2 -0.613 0.189 -1.337
C3 -1.949 0.376 -1.591
C4 0.223 0.511 -0.266
O5 -0.171 1.828 0.013
C6 1.700 0.439 -0.435
N7 2.849 0.341 -0.513
C8 -0.140 -0.433 0.902
C9 0.541 0.001 2.184
N10 1.086 -0.980 2.933
O11 0.566 1.175 2.527
H12 1.220 -0.767 -2.475
H13 -0.380 -0.908 -3.389
H14 -2.105 1.452 -1.556
H15 -2.489 -0.052 -0.746
H16 -2.380 -0.020 -2.507
H17 0.071 1.996 0.941
H18 0.115 -1.457 0.634
H19 -1.216 -0.369 1.060
H20 1.598 -0.713 3.754
H21 1.188 -1.909 2.577

Forces:
C1 -65.3 65.0 102.1
C2 172.1 -157.4 -235.3
C3 -93.9 33.1 24.9
C4 4.9 29.6 72.8
O5 8.2 19.7 23.1
C6 -8.3 -4.3 -11.6
N7 1.0 0.9 2.3
C8 5.2 -0.6 12.9
C9 -0.9 -2.1 1.4
N10 0.1 0.5 -0.4
O11 0.0 0.4 -0.3
H12 -0.5 2.9 3.8
H13 -5.0 2.2 3.0
H14 -14.5 4.5 0.1
H15 -16.1 3.8 0.5
H16 12.9 -2.7 0.7
H17 -0.1 3.8 0.3
H18 0.0 0.8 -0.8
H19 -0.2 0.4 0.1
H20 0.4 0.1 0.6
H21 0.0 -0.4 -0.1

CSNC(=S)NOC(F)(F)F

Energy above the relaxed shape: 145.0 kcal/mol

Positions:
C1 1.390 0.251 2.696
S2 1.521 1.340 1.397
N3 0.566 0.798 0.283
C4 -0.972 0.734 0.333
S5 -1.609 1.275 1.376
N6 -1.304 0.072 -0.782
O7 -0.686 0.149 -2.051
C8 -0.532 -1.028 -2.590
F9 0.141 -0.908 -3.782
F10 -1.571 -1.565 -2.642
F11 0.314 -1.689 -1.715
H12 0.567 0.020 3.099
H13 2.093 0.464 3.584
H14 1.954 -0.798 2.252
H15 1.042 0.353 -0.545
H16 -2.356 0.385 -0.979

Forces:
C1 220.8 -78.8 -28.0
S2 34.5 90.0 33.8
N3 -45.3 -60.2 -96.7
C4 392.4 -158.9 -375.1
S5 -286.9 207.3 414.6
N6 -159.8 -24.7 -65.2
O7 29.2 127.1 19.9
C8 209.6 44.1 35.3
F9 -31.8 -2.1 36.7
F10 -182.9 -133.8 -43.8
F11 -2.7 -17.9 -27.3
H12 -154.8 -34.5 57.4
H13 -19.0 8.6 -36.5
H14 -42.3 52.7 33.2
H15 -24.0 10.9 31.9
H16 63.0 -29.6 9.7

C=CC/C=C/[C@H]([SiH3])OC=C

Energy above the relaxed shape: 10.2 kcal/mol

Positions:
C1 -0.938 -2.949 -0.079
C2 0.346 -3.080 0.258
C3 1.322 -1.997 0.503
C4 0.642 -0.615 0.545
C5 0.887 0.343 -0.289
C6 0.301 1.710 -0.287
Si7 1.551 2.963 0.363
O8 -0.831 1.818 0.572
C9 -2.041 1.320 0.114
C10 -2.237 0.688 -1.042
H11 -1.427 -1.994 -0.213
H12 -1.597 -3.831 -0.235
H13 0.706 -4.073 0.391
H14 2.044 -2.026 -0.230
H15 1.775 -2.195 1.486
H16 -0.122 -0.454 1.364
H17 1.627 0.165 -1.132
H18 -0.001 1.979 -1.347
H19 1.851 2.708 1.771
H20 0.955 4.373 0.234
H21 2.730 2.914 -0.479
H22 -2.795 1.541 0.844
H23 -1.484 0.432 -1.722
H24 -3.305 0.377 -1.235

Forces:
C1 -17.1 -13.9 -3.8
C2 -23.0 -5.5 -4.2
C3 -52.5 32.3 47.3
C4 -15.9 -52.6 57.8
C5 36.0 25.5 -64.5
C6 -15.0 2.1 -18.6
Si7 -20.8 30.8 -2.8
O8 -16.2 -1.1 -0.9
C9 34.2 7.0 -2.1
C10 -64.0 -3.0 21.0
H11 3.5 3.0 -0.1
H12 17.0 15.1 4.2
H13 8.8 -16.2 1.0
H14 42.9 1.9 -35.9
H15 3.4 3.3 -7.0
H16 22.1 -5.6 -22.8
H17 -18.9 5.4 24.6
H18 7.3 -3.0 22.6
H19 2.1 -3.5 3.2
H20 8.2 -20.2 2.3
H21 11.0 -2.8 -4.5
H22 -7.0 -0.7 0.6
H23 19.4 -6.0 -18.5
H24 34.4 7.8 1.0

CC(C)c1cccc(OC(F)(F)F)c1

Energy above the relaxed shape: 36.7 kcal/mol

Positions:
C1 -1.397 -2.110 -0.889
C2 -1.731 -1.178 0.154
C3 -1.652 -1.800 1.566
C4 -0.884 0.155 0.152
C5 -1.408 1.395 -0.167
C6 -0.567 2.569 -0.133
C7 0.801 2.425 0.039
C8 1.297 1.128 0.270
O9 2.716 1.061 0.369
C10 3.481 0.775 -0.553
F11 3.151 -0.427 -1.306
F12 4.687 0.724 -0.247
F13 3.263 1.779 -1.537
C14 0.486 0.023 0.283
H15 -2.100 -2.972 -0.862
H16 -0.344 -2.448 -0.863
H17 -1.494 -1.681 -1.836
H18 -2.766 -0.753 0.054
H19 -0.605 -2.189 1.744
H20 -2.325 -2.706 1.671
H21 -1.890 -1.153 2.342
H22 -2.473 1.489 -0.160
H23 -1.025 3.554 -0.334
H24 1.438 3.219 -0.064
H25 1.054 -0.856 0.481

Forces:
C1 12.5 -55.3 -17.8
C2 -25.6 84.1 69.6
C3 21.5 -63.2 -30.5
C4 -7.8 -42.4 -23.4
C5 22.9 28.6 32.4
C6 -26.1 -20.9 -12.7
C7 -38.2 -51.0 4.7
C8 2.1 42.2 -30.1
O9 -72.4 -11.1 126.2
C10 -50.0 -12.4 -176.7
F11 13.7 42.4 39.9
F12 63.8 -4.4 19.4
F13 25.4 -24.1 5.2
C14 39.8 12.1 15.6
H15 16.5 7.3 1.0
H16 -12.3 -2.7 8.2
H17 -6.9 18.0 -36.8
H18 12.5 -17.7 -4.5
H19 -22.8 9.6 -3.4
H20 15.2 22.9 -7.5
H21 -9.8 32.0 28.5
H22 -10.7 5.0 -10.9
H23 10.0 -15.8 4.4
H24 34.8 41.5 -0.7
H25 -8.2 -24.8 -0.4

C#CCCNC(=O)[C@H](N)OC(F)(F)F

Energy above the relaxed shape: 176.0 kcal/mol

Positions:
C1 -3.827 0.130 -0.210
C2 -2.877 0.551 0.963
C3 -2.176 0.877 1.745
C4 -1.090 1.809 1.202
N5 -0.297 1.178 0.171
C6 0.675 0.301 0.500
O7 1.026 0.062 1.638
C8 1.377 -0.327 -0.714
N9 0.527 -0.372 -1.858
O10 1.824 -1.627 -0.278
C11 3.038 -1.982 -0.704
F12 4.005 -1.195 -0.225
F13 3.277 -3.220 -0.323
F14 3.147 -1.928 -2.046
H15 -4.490 -0.164 -0.985
H16 -1.696 0.005 2.190
H17 -2.727 1.388 2.535
H18 -1.539 2.707 0.781
H19 -0.424 2.092 2.014
H20 -0.588 1.208 -0.792
H21 2.249 0.284 -0.941
H22 -0.232 -1.026 -1.714
H23 1.039 -0.655 -2.682

Forces:
C1 187.4 83.1 222.7
C2 -666.2 -306.7 -755.2
C3 433.5 199.5 491.3
C4 33.5 19.0 -0.2
N5 -6.0 3.2 2.9
C6 3.1 -1.9 2.0
O7 -1.6 0.2 -1.2
C8 -0.3 -1.1 -0.5
N9 0.6 0.1 -0.2
O10 -0.8 0.8 0.3
C11 0.9 0.0 0.0
F12 0.0 0.2 0.0
F13 -0.1 -0.3 0.1
F14 -0.1 -0.1 -0.2
H15 -4.2 -1.9 -1.8
H16 16.0 -1.7 17.5
H17 7.4 9.8 20.4
H18 -3.1 -2.8 1.1
H19 1.3 0.2 0.3
H20 -0.6 -0.4 0.3
H21 0.3 0.4 -0.1
H22 -0.6 0.1 0.0
H23 -0.2 0.4 0.8

C=C[C@H](O/C=C/C#N)B(O)O

Energy above the relaxed shape: 8.9 kcal/mol

Positions:
C1 -0.065 1.524 -2.529
C2 0.461 0.425 -2.030
C3 0.164 -0.146 -0.684
O4 -0.910 0.591 -0.110
C5 -1.477 0.023 1.001
C6 -1.147 -1.097 1.560
C7 -1.924 -1.506 2.727
N8 -2.506 -1.848 3.628
B9 1.447 -0.086 0.197
O10 1.726 0.962 1.028
O11 2.431 -1.040 0.038
H12 0.156 1.858 -3.569
H13 -0.843 2.085 -1.967
H14 1.178 -0.108 -2.622
H15 -0.167 -1.201 -0.841
H16 -2.313 0.706 1.294
H17 -0.399 -1.799 1.222
H18 1.010 1.579 1.037
H19 3.202 -0.892 0.543

Forces:
C1 -28.6 32.4 -17.1
C2 7.0 -4.6 -0.3
C3 -16.0 -23.3 -12.7
O4 -6.7 -9.2 20.0
C5 -26.7 88.9 -53.1
C6 -7.4 -60.2 52.0
C7 62.0 30.1 -90.3
N8 -48.4 -27.4 74.2
B9 50.0 -0.5 13.6
O10 2.5 -18.1 -6.0
O11 -49.3 -0.7 -20.8
H12 -1.7 -6.9 25.7
H13 17.4 -8.9 -12.1
H14 7.4 -8.9 -1.3
H15 4.9 12.6 2.1
H16 19.9 -23.9 4.6
H17 1.2 5.0 -0.2
H18 -13.0 14.8 2.9
H19 25.5 9.0 18.9

CC(=O)C/C=C/[C@H](C=O)c1ccc(N)cc1

Energy above the relaxed shape: 208.5 kcal/mol

Positions:
C1 3.919 1.656 -2.141
C2 2.707 2.284 -2.631
O3 2.644 3.307 -3.073
C4 1.383 1.367 -2.755
C5 0.926 1.421 -1.381
C6 0.779 0.550 -0.362
C7 0.208 0.528 0.837
C8 1.347 0.145 1.988
O9 2.400 -0.049 1.736
C10 -0.773 -0.259 1.166
C11 -2.204 0.111 1.239
C12 -3.375 -0.727 1.304
C13 -3.110 -2.089 1.644
N14 -4.319 -2.882 1.739
C15 -1.960 -2.635 1.317
C16 -0.897 -1.563 1.173
H17 3.790 1.122 -1.154
H18 4.287 0.836 -2.904
H19 4.611 2.376 -2.117
H20 0.703 1.746 -3.380
H21 1.818 0.396 -2.785
H22 0.389 2.421 -0.991
H23 1.095 -0.488 -0.777
H24 0.031 1.690 1.227
H25 0.949 0.331 2.937
H26 -2.416 1.261 1.061
H27 -4.426 -0.323 1.536
H28 -4.232 -3.851 1.244
H29 -4.989 -2.552 1.433
H30 -1.719 -3.752 1.424
H31 0.207 -2.095 1.122

Forces:
C1 -12.5 -120.4 5.7
C2 -60.4 -198.2 21.3
O3 1.3 219.2 -76.4
C4 114.4 -18.4 102.9
C5 -93.2 79.2 101.5
C6 84.1 -81.0 -214.7
C7 122.2 185.0 154.4
C8 -221.0 76.7 -16.8
O9 246.7 -57.8 -49.5
C10 -294.1 -78.0 24.9
C11 -49.4 86.7 -24.0
C12 47.2 43.8 57.9
C13 -136.9 -10.1 -57.7
N14 364.3 -232.3 134.8
C15 112.3 23.6 18.4
C16 123.3 -201.5 5.2
H17 3.3 15.4 -23.9
H18 -20.3 35.4 31.4
H19 66.8 58.4 10.6
H20 -49.4 23.3 -63.9
H21 -7.4 -29.0 -32.0
H22 32.0 -31.9 -31.7
H23 -6.9 25.2 26.1
H24 -0.2 -56.8 -21.1
H25 -21.0 -4.1 51.4
H26 6.4 -51.2 10.3
H27 44.0 -8.5 -18.0
H28 3.6 55.3 35.8
H29 -339.2 184.9 -150.0
H30 -3.9 48.2 -8.5
H31 -56.3 18.7 -4.5